Computed positions (Å) and forces (eV/Å, ±0.009), one bond to hydrogen stretched or pressed. Atoms in the order of the SMILES, hydrogens last

molecule                      bond    relaxed length (Å)  length (Å)  force on H, away from its neighbour (eV/Å)  energy above the relaxed shape (eV)
C=C[C@@H](C#N)OC/C=C\c1ccco1  C3–H18  1.098               1.426       -4.149                                      0.934
C=C[C@@H](O)CC(=O)COc1ccccc1  C8–H24  1.091               1.200       -2.616                                      0.159

**C=C[C@@H](C#N)OC/C=C\c1ccco1**

atom x y z Fx Fy Fz
C1 -3.461 -0.675 1.992 -0.073 0.025 0.000
C2 -2.221 -1.120 1.828 0.372 0.137 -0.037
C3 -1.354 -0.754 0.656 2.319 1.617 1.000
C4 -0.838 -1.989 0.011 0.167 0.482 0.200
N5 -0.422 -2.946 -0.488 0.003 -0.076 -0.032
O6 -2.077 0.022 -0.258 0.489 -0.115 0.397
C7 -1.246 0.668 -1.232 0.035 0.046 -0.086
C8 -0.507 1.832 -0.642 -0.083 0.003 0.009
C9 0.808 1.927 -0.379 0.042 -0.006 -0.005
C10 1.846 0.936 -0.540 0.010 -0.011 -0.008
C11 3.199 1.027 -0.378 -0.009 -0.021 0.004
C12 3.726 -0.279 -0.619 0.032 -0.011 0.005
C13 2.660 -1.068 -0.900 -0.034 0.073 0.003
O14 1.510 -0.346 -0.860 0.050 -0.036 -0.041
H15 -3.919 -0.024 1.264 -0.004 0.019 0.012
H16 -4.036 -0.964 2.859 0.009 -0.009 -0.026
H17 -1.760 -1.782 2.551 -0.004 0.011 -0.031
H18 -0.211 -0.042 1.126 -3.299 -2.122 -1.352
H19 -0.578 -0.055 -1.694 0.001 -0.015 0.011
H20 -1.945 1.027 -1.984 -0.010 0.000 -0.007
H21 -1.120 2.691 -0.400 0.013 -0.014 -0.009
H22 1.175 2.862 0.025 0.000 0.019 -0.007
H23 3.743 1.917 -0.119 0.002 0.012 0.005
H24 4.755 -0.589 -0.581 -0.024 0.011 -0.001
H25 2.542 -2.111 -1.131 -0.005 -0.022 -0.005

**C=C[C@@H](O)CC(=O)COc1ccccc1**

atom x y z Fx Fy Fz
C1 4.322 -1.300 -1.402 0.006 -0.008 -0.009
C2 3.033 -1.205 -1.720 0.015 -0.002 0.013
C3 2.209 0.024 -1.464 0.009 0.021 -0.027
O4 1.604 0.511 -2.652 0.011 0.003 0.020
C5 1.164 -0.201 -0.371 -0.005 0.003 0.026
C6 0.120 -1.223 -0.731 -0.123 -0.022 -0.046
O7 -0.056 -1.632 -1.861 0.026 0.006 -0.029
C8 -0.726 -1.797 0.396 -2.149 -0.516 -0.725
O9 -0.807 -0.972 1.535 -0.040 -0.109 -0.123
C10 -1.595 0.143 1.440 -0.012 0.048 -0.001
C11 -1.677 0.917 2.598 0.020 -0.031 -0.010
C12 -2.440 2.071 2.601 -0.015 0.030 0.032
C13 -3.128 2.469 1.455 0.002 -0.027 -0.026
C14 -3.040 1.693 0.309 -0.011 0.035 0.023
C15 -2.274 0.527 0.289 -0.004 -0.001 -0.017
H16 4.848 -0.470 -0.947 -0.001 -0.005 -0.001
H17 4.887 -2.201 -1.592 -0.009 0.017 0.005
H18 2.522 -2.039 -2.187 -0.006 -0.008 -0.004
H19 2.875 0.819 -1.129 -0.008 -0.011 0.005
H20 0.978 -0.165 -2.930 -0.010 -0.006 -0.009
H21 0.637 0.737 -0.171 -0.002 -0.011 0.001
H22 1.635 -0.496 0.570 0.007 0.004 -0.002
H23 -0.231 -2.710 0.729 -0.084 -0.018 -0.015
H24 -1.807 -2.090 -0.034 2.371 0.611 0.923
H25 -1.139 0.593 3.477 -0.004 0.005 -0.007
H26 -2.501 2.665 3.502 0.003 -0.008 -0.012
H27 -3.723 3.370 1.460 0.003 -0.001 0.000
H28 -3.565 1.990 -0.588 0.004 -0.006 0.001
H29 -2.222 -0.051 -0.622 0.006 0.009 0.016